**Bonds broken and formed (computed, isolated molecules, 298.15 K, bond dissociation enthalpies in kJ/mol, machine-learned potential, ±2 kJ/mol)**

BrC=CCC1CC1 + BrBr → BrCC1CC1 + BrC=CBr; broken C-C in BrC=CCC1CC1 408.6, Br-Br in BrBr 192.5; formed C-Br in BrCC1CC1 287.7, C-Br in BrC=CBr 325.7; ΔH 601.1 - 613.4 = -12.3 kJ/mol

O=C(CBr)NCS + C → CC(=O)NCS + CBr; broken C-C in O=C(CBr)NCS 365.9, C-H in C 438.0; formed C-C in CC(=O)NCS 374.6, C-H in CBr 420.9; ΔH 803.9 - 795.5 = 8.4 kJ/mol